# Calculated reaction enthalpies from bond strengths (isolated molecules, 298.15 K, bond dissociation enthalpies in kJ/mol, from a machine-learned potential, ±2 kJ/mol)

NCCC=CC(=O)CC(=O)O + OO -> NCCC=CC(=O)O + O=C(O)CO: ΔH -296 kJ/mol
  broken: C-C in NCCC=CC(=O)CC(=O)O 328, O-O in OO 210
  formed: C-O in NCCC=CC(=O)O 455, C-O in O=C(O)CO 379

NCCC=CC(=O)CC(F)(F)F + N -> NCN + CC=CC(=O)CC(F)(F)F: ΔH 26 kJ/mol
  broken: C-C in NCCC=CC(=O)CC(F)(F)F 272, N-H in N 449
  formed: C-N in NCN 342, C-H in CC=CC(=O)CC(F)(F)F 353

NCCC=CC(=O)CCl + Br -> NCCBr + C=CC(=O)CCl: ΔH 29 kJ/mol
  broken: C-C in NCCC=CC(=O)CCl 431, Br-H in Br 365
  formed: C-Br in NCCBr 302, C-H in C=CC(=O)CCl 465

NCCC=CC(=O)CS + ClCl -> NC(Cl)CC=CC(=O)CS + Cl: ΔH -147 kJ/mol
  broken: C-H in NCCC=CC(=O)CS 384, Cl-Cl in ClCl 242
  formed: C-Cl in NC(Cl)CC=CC(=O)CS 342, H-Cl in Cl 431